Calculated electron affinities of radicals (isolated molecules, 298.15 K, machine-learned potential, ±1.8 kJ/mol)

| radical | anion | electron affinity (kJ/mol) |
| --- | --- | --- |
| COC(O)[CH]C=O | COC(O)[CH-]C=O | 241 |
| COC([O])CC=O | COC([O-])CC=O | 272 |